**Dissociation curves of O=c1cc[nH]c(=O)[nH]1 and S=C=S, C···S (calculated, isolated molecules, molecules kept rigid in the shapes that they have in contact, zero with the same shapes far apart, ±0.4 kJ/mol)**

distance (Å): energy (kJ/mol)
- 3.09: -5
- 3.29: -13
- 3.49: -15
- 3.69: -14
- 3.89: -12
- 4.19: -9
- 4.49: -7
- 4.99: -4
- 5.49: -2
- 6.49: -1
- 7.49: 0
- 9.49: 0